# Calculated enthalpies of isomers (gas phase, 298.15 K)

## C12H23F2N3O3S (±0.3 kcal/mol)

{"isomer": "CC(C)[C@@H]1CCN[C@@H](S(N)(=O)=O)[C@]2(NO)C[C@@H](C(F)F)[C@H]12", "relative_enthalpy_kcal_per_mol": 0.5}
{"isomer": "CC(C)[C@@H]1CCN[C@H](S(N)(=O)=O)[C@@]2(NO)C[C@@H](C(F)F)[C@@H]12", "relative_enthalpy_kcal_per_mol": 0.0}
{"isomer": "CC(C)[C@@H]1CCN[C@@H](S(N)(=O)=O)[C@@]2(NO)C[C@@H](C(F)F)[C@H]12", "relative_enthalpy_kcal_per_mol": 6.1}
{"isomer": "CC(C)[C@@H]1CCN[C@@H](S(N)(=O)=O)[C@@]2(NO)C[C@H](C(F)F)[C@H]12", "relative_enthalpy_kcal_per_mol": 14.7}

## C13H25NO4 (±0.3 kcal/mol)

{"isomer": "COC(=O)[C@@]1(CNCCO)CCCC[C@@H]1CCO", "relative_enthalpy_kcal_per_mol": 0.9}
{"isomer": "COC(=O)[C@@]1(CNCCO)CCCC[C@H]1CCO", "relative_enthalpy_kcal_per_mol": 0.0}

## C11H17N5O6S2 (±1 kcal/mol)

{"isomer": "Cc1nnc(NC(=O)N(C=O)[C@@]2(S(C)(=O)=O)C[C@H]2NOCCO)s1", "relative_enthalpy_kcal_per_mol": 40.4}
{"isomer": "COCN[C@@]1(C(=O)O)NCSC[C@@]1(O)Sc1noc(NC(C)=O)n1", "relative_enthalpy_kcal_per_mol": 0.0}

## C12H23NO (±0.6 kcal/mol)

{"isomer": "C1CCO[C@@H]2CCCCCN[C@@H]2CC1", "relative_enthalpy_kcal_per_mol": 24.5}
{"isomer": "CC[C@@H]1C[C@@H](/C=C\\N)OC[C@H]1C(C)C", "relative_enthalpy_kcal_per_mol": 16.9}
{"isomer": "CCO[C@@]12CCCCCC[C@H]1CCN2", "relative_enthalpy_kcal_per_mol": 14.7}
{"isomer": "OCC[C@@H]1CC[C@H]1C[C@@H]1CCCNC1", "relative_enthalpy_kcal_per_mol": 27.0}
{"isomer": "CC[C@@H]1CC[C@@H]2N(CCO)CC[C@]12C", "relative_enthalpy_kcal_per_mol": 6.6}
{"isomer": "CC(C)(C)[C@@H]1CC[C@H]2CCCO[C@H]2N1", "relative_enthalpy_kcal_per_mol": 0.0}